Computed effects of one substituent (gas phase, 298.15 K, from a machine-learned potential, ±0.5 kcal/mol)

Bond dissociation enthalpy:

{"substituent": "H", "molecule": "C#CCC(OC)OC", "product": "C#CCC([O])OC + [CH3]", "bond_dissociation_enthalpy_kcal_per_mol": 83.6}
{"substituent": "4-cyanophenyl", "molecule": "C#CCC(OC)(OC)c1ccc(C#N)cc1", "product": "C#CCC([O])(OC)c1ccc(C#N)cc1 + [CH3]", "bond_dissociation_enthalpy_kcal_per_mol": 85.5}
{"substituent": "methoxycarbonyl", "molecule": "C#CCC(OC)(OC)C(=O)OC", "product": "C#CCC([O])(OC)C(=O)OC + [CH3]", "bond_dissociation_enthalpy_kcal_per_mol": 82.9}
{"substituent": "vinyl", "molecule": "C#CCC(C=C)(OC)OC", "product": "C#CCC([O])(C=C)OC + [CH3]", "bond_dissociation_enthalpy_kcal_per_mol": 84.6}
{"substituent": "methyl", "molecule": "C#CCC(C)(OC)OC", "product": "C#CCC(C)([O])OC + [CH3]", "bond_dissociation_enthalpy_kcal_per_mol": 84.4}
{"substituent": "difluoromethyl", "molecule": "C#CCC(OC)(OC)C(F)F", "product": "C#CCC([O])(OC)C(F)F + [CH3]", "bond_dissociation_enthalpy_kcal_per_mol": 85.4}
{"substituent": "propargyl", "molecule": "C#CCC(CC#C)(OC)OC", "product": "C#CCC([O])(CC#C)OC + [CH3]", "bond_dissociation_enthalpy_kcal_per_mol": 85.4}

Deprotonation enthalpy:

{"substituent": "isopropenyl", "molecule": "C=C(C)C(O)C(=O)C[N+](=O)[O-]", "product": "C=C(C)C([O-])C(=O)C[N+](=O)[O-]", "deprotonation_enthalpy_kcal_per_mol": 347.0}
{"substituent": "4-methoxyphenyl", "molecule": "COc1ccc(C(O)C(=O)C[N+](=O)[O-])cc1", "product": "COc1ccc(C([O-])C(=O)C[N+](=O)[O-])cc1", "deprotonation_enthalpy_kcal_per_mol": 345.7}
{"substituent": "cyclobutyl", "molecule": "O=C(C[N+](=O)[O-])C(O)C1CCC1", "product": "O=C(C[N+](=O)[O-])C([O-])C1CCC1", "deprotonation_enthalpy_kcal_per_mol": 349.9}
{"substituent": "ethynyl", "molecule": "C#CC(O)C(=O)C[N+](=O)[O-]", "product": "C#CC([O-])C(=O)C[N+](=O)[O-]", "deprotonation_enthalpy_kcal_per_mol": 343.9}
{"substituent": "2-hydroxyethyl", "molecule": "O=C(C[N+](=O)[O-])C(O)CCO", "product": "O=C(C[N+](=O)[O-])C([O-])CCO", "deprotonation_enthalpy_kcal_per_mol": 347.7}
{"substituent": "cyanomethyl", "molecule": "N#CCC(O)C(=O)C[N+](=O)[O-]", "product": "N#CCC([O-])C(=O)C[N+](=O)[O-]", "deprotonation_enthalpy_kcal_per_mol": 342.2}
{"substituent": "H", "molecule": "O=C(CO)C[N+](=O)[O-]", "product": "O=C(C[O-])C[N+](=O)[O-]", "deprotonation_enthalpy_kcal_per_mol": 350.9}

Loss of hydrogen from the alcohol:

{"substituent": "amino", "molecule": "NCC(O)CC(N)=O", "product": "NCC(=O)CC(N)=O + [H][H]", "reaction_enthalpy_kcal_per_mol": 17.3}
{"substituent": "formyl", "molecule": "NC(=O)CC(O)CC=O", "product": "NC(=O)CC(=O)CC=O + [H][H]", "reaction_enthalpy_kcal_per_mol": 19.5}
{"substituent": "cyano", "molecule": "N#CCC(O)CC(N)=O", "product": "N#CCC(=O)CC(N)=O + [H][H]", "reaction_enthalpy_kcal_per_mol": 20.6}
{"substituent": "methyl", "molecule": "CCC(O)CC(N)=O", "product": "CCC(=O)CC(N)=O + [H][H]", "reaction_enthalpy_kcal_per_mol": 15.6}
{"substituent": "carbamoyl", "molecule": "NC(=O)CC(O)CC(N)=O", "product": "NC(=O)CC(=O)CC(N)=O + [H][H]", "reaction_enthalpy_kcal_per_mol": 18.9}
{"substituent": "tert-butyl", "molecule": "CC(C)(C)CC(O)CC(N)=O", "product": "CC(C)(C)CC(=O)CC(N)=O + [H][H]", "reaction_enthalpy_kcal_per_mol": 15.2}
{"substituent": "methylsulfonyl", "molecule": "CS(=O)(=O)CC(O)CC(N)=O", "product": "CS(=O)(=O)CC(=O)CC(N)=O + [H][H]", "reaction_enthalpy_kcal_per_mol": 20.0}
{"substituent": "bromo", "molecule": "NC(=O)CC(O)CBr", "product": "NC(=O)CC(=O)CBr + [H][H]", "reaction_enthalpy_kcal_per_mol": 20.0}
{"substituent": "mercapto", "molecule": "NC(=O)CC(O)CS", "product": "NC(=O)CC(=O)CS + [H][H]", "reaction_enthalpy_kcal_per_mol": 18.4}
{"substituent": "acetamido", "molecule": "CC(=O)NCC(O)CC(N)=O", "product": "CC(=O)NCC(=O)CC(N)=O + [H][H]", "reaction_enthalpy_kcal_per_mol": 20.6}
{"substituent": "aminomethyl", "molecule": "NCCC(O)CC(N)=O", "product": "NCCC(=O)CC(N)=O + [H][H]", "reaction_enthalpy_kcal_per_mol": 17.4}
{"substituent": "fluoro", "molecule": "NC(=O)CC(O)CF", "product": "NC(=O)CC(=O)CF + [H][H]", "reaction_enthalpy_kcal_per_mol": 19.9}
{"substituent": "ethynyl", "molecule": "C#CCC(O)CC(N)=O", "product": "C#CCC(=O)CC(N)=O + [H][H]", "reaction_enthalpy_kcal_per_mol": 19.0}
{"substituent": "trifluoromethyl", "molecule": "NC(=O)CC(O)CC(F)(F)F", "product": "NC(=O)CC(=O)CC(F)(F)F + [H][H]", "reaction_enthalpy_kcal_per_mol": 20.3}
{"substituent": "benzyl", "molecule": "NC(=O)CC(O)CCc1ccccc1", "product": "NC(=O)CC(=O)CCc1ccccc1 + [H][H]", "reaction_enthalpy_kcal_per_mol": 15.8}
{"substituent": "acetyl", "molecule": "CC(=O)CC(O)CC(N)=O", "product": "CC(=O)CC(=O)CC(N)=O + [H][H]", "reaction_enthalpy_kcal_per_mol": 19.0}
{"substituent": "H", "molecule": "CC(O)CC(N)=O", "product": "CC(=O)CC(N)=O + [H][H]", "reaction_enthalpy_kcal_per_mol": 16.0}
{"substituent": "isopropyl", "molecule": "CC(C)CC(O)CC(N)=O", "product": "CC(C)CC(=O)CC(N)=O + [H][H]", "reaction_enthalpy_kcal_per_mol": 14.8}
{"substituent": "ethyl", "molecule": "CCCC(O)CC(N)=O", "product": "CCCC(=O)CC(N)=O + [H][H]", "reaction_enthalpy_kcal_per_mol": 15.1}
{"substituent": "acetoxy", "molecule": "CC(=O)OCC(O)CC(N)=O", "product": "CC(=O)OCC(=O)CC(N)=O + [H][H]", "reaction_enthalpy_kcal_per_mol": 18.9}
{"substituent": "vinyl", "molecule": "C=CCC(O)CC(N)=O", "product": "C=CCC(=O)CC(N)=O + [H][H]", "reaction_enthalpy_kcal_per_mol": 17.2}
{"substituent": "nitro", "molecule": "NC(=O)CC(O)C[N+](=O)[O-]", "product": "NC(=O)CC(=O)C[N+](=O)[O-] + [H][H]", "reaction_enthalpy_kcal_per_mol": 22.5}
{"substituent": "dimethylamino", "molecule": "CN(C)CC(O)CC(N)=O", "product": "CN(C)CC(=O)CC(N)=O + [H][H]", "reaction_enthalpy_kcal_per_mol": 18.3}
{"substituent": "methylthio", "molecule": "CSCC(O)CC(N)=O", "product": "CSCC(=O)CC(N)=O + [H][H]", "reaction_enthalpy_kcal_per_mol": 16.8}
{"substituent": "methoxy", "molecule": "COCC(O)CC(N)=O", "product": "COCC(=O)CC(N)=O + [H][H]", "reaction_enthalpy_kcal_per_mol": 18.9}
{"substituent": "cyclopropyl", "molecule": "NC(=O)CC(O)CC1CC1", "product": "NC(=O)CC(=O)CC1CC1 + [H][H]", "reaction_enthalpy_kcal_per_mol": 16.2}
{"substituent": "methoxycarbonyl", "molecule": "COC(=O)CC(O)CC(N)=O", "product": "COC(=O)CC(=O)CC(N)=O + [H][H]", "reaction_enthalpy_kcal_per_mol": 19.8}
{"substituent": "carboxy", "molecule": "NC(=O)CC(O)CC(=O)O", "product": "NC(=O)CC(=O)CC(=O)O + [H][H]", "reaction_enthalpy_kcal_per_mol": 19.9}
{"substituent": "chloro", "molecule": "NC(=O)CC(O)CCl", "product": "NC(=O)CC(=O)CCl + [H][H]", "reaction_enthalpy_kcal_per_mol": 21.1}
{"substituent": "phenyl", "molecule": "NC(=O)CC(O)Cc1ccccc1", "product": "NC(=O)CC(=O)Cc1ccccc1 + [H][H]", "reaction_enthalpy_kcal_per_mol": 17.2}